## Computed reaction energies (gas phase, 298.15 K, machine-learned potential, ±2 kJ/mol)

reaction: heat of reaction (kJ/mol); ΔG (kJ/mol)
C=CC(C)CCCl + hydrogen bromide, Br → CC(CCCl)CCBr: -64.4; -20.5
C=CC(C)CCCl + hydrogen, [H][H] → CCC(C)CCCl: -120.8; -84.9
C=CC(C)CCCl + hydrogen chloride, Cl → CC(Cl)C(C)CCCl: -70.0; -23.9
C=CC(C)CCCl + bromine, BrBr → CC(CCCl)C(Br)CBr: -116.4; -65.9
C=CC(C)CCS + 1,3-butadiene, C=CC=C → CC(CCS)C1CC=CCC1: -155.1; -91.9
C=CC(C)CCS + methane, C → 1-butene, C=CCC + CCCS: 20.2; 9.3
C=CC(C)CCS + hydrogen chloride, Cl → CC(Cl)C(C)CCS: -68.8; -23.1
C=CC(C)CCS + bromine, BrBr → CC(CCS)C(Br)CBr: -121.4; -71.7
C=CCCC(C)C(C)(C)C + chlorine, ClCl → C=CCCC(C)C(C)(C)CCl + hydrogen chloride, Cl: -122.4; -120.0
C=CCCC(C)C(C)(C)C + chlorine, ClCl → C=CCCC(CCl)C(C)(C)C + hydrogen chloride, Cl: -117.2; -113.9
C=CCCC(C)C(C)(C)C + bromine, BrBr → CC(CCC(Br)CBr)C(C)(C)C: -126.9; -76.7
C=CCCC(C)C(C)(C)C + water, O → CC(CCCCO)C(C)(C)C: -33.0; 11.7
C=CCCC(C)C(C)=O + hydrogen bromide, Br → CC(=O)C(C)CCCCBr: -70.2; -25.9
C=CCCC(C)C(C)=O + methane, C → C=CCCC(C)C=O + ethane, CC: 42.1; 38.7
C=CCCC(C)C(C)=O + methanol, CO → C=CCCC(C)C(C)(O)OC: -29.9; 27.3
C=CCCC(C)C(C)=O + hydrogen, [H][H] → C=CCCC(C)C(C)O: -50.2; -11.3